Relaxed molecules, calculated positions (Å). Atoms in no particular order

| atom | x (Å) | y (Å) | z (Å) |
| --- | --- | --- | --- |
| C1 | 1.372 | 2.077 | -1.830 |
| N2 | -1.090 | 0.485 | -0.900 |
| H3 | -0.135 | -0.899 | 2.921 |
| H4 | 0.557 | 1.119 | 0.288 |
| H5 | 0.308 | -2.934 | 1.754 |
| C6 | -0.546 | -0.476 | 2.015 |
| C7 | -0.102 | -2.607 | 0.802 |
| C8 | -0.592 | -1.190 | 0.886 |
| F9 | 2.371 | 2.159 | -0.936 |
| H10 | -0.952 | 0.523 | 2.076 |
| C11 | -1.192 | -0.666 | -0.363 |
| H12 | 0.668 | -2.706 | 0.037 |
| H13 | -0.908 | 2.127 | 0.352 |
| O14 | 0.189 | 2.399 | -1.297 |
| F15 | 1.409 | 0.833 | -2.316 |
| H16 | -1.783 | -1.391 | -0.923 |
| C17 | -0.288 | 1.503 | -0.286 |
| H18 | -0.918 | -3.277 | 0.527 |
| F19 | 1.633 | 2.921 | -2.810 |

SMILES: C=C(C)/C=N\COC(F)(F)F

| atom | x (Å) | y (Å) | z (Å) |
| --- | --- | --- | --- |
| C1 | -0.476 | -0.422 | 0.734 |
| S2 | 2.246 | -0.063 | 0.285 |
| C3 | -2.852 | -1.276 | -0.451 |
| H4 | 1.577 | -0.864 | 4.664 |
| C5 | 1.936 | 2.145 | -3.159 |
| C6 | -1.743 | -2.127 | -0.416 |
| H7 | 0.886 | 1.907 | -3.327 |
| H8 | 1.292 | 0.828 | 3.974 |
| N9 | -5.055 | -2.073 | -1.562 |
| C10 | -1.584 | 0.420 | 0.690 |
| H11 | 2.524 | 1.804 | -4.012 |
| C12 | 1.343 | -0.241 | 3.814 |
| H13 | -1.521 | 1.411 | 1.117 |
| C14 | 1.127 | -0.771 | 2.612 |
| C15 | -4.072 | -1.716 | -1.065 |
| H16 | 0.608 | 0.609 | -1.390 |
| H17 | 0.682 | 1.091 | 1.692 |
| C18 | 0.794 | 0.048 | 1.399 |
| F19 | 2.059 | 3.532 | -3.118 |
| C20 | -0.565 | -1.697 | 0.171 |
| C21 | 1.643 | 0.791 | -1.118 |
| H22 | -1.813 | -3.112 | -0.852 |
| H23 | 3.452 | 1.753 | -1.605 |
| C24 | 2.424 | 1.556 | -1.884 |
| H25 | 0.300 | -2.345 | 0.176 |
| C26 | -2.771 | 0.001 | 0.101 |
| H27 | 1.187 | -1.843 | 2.466 |
| H28 | -3.630 | 0.656 | 0.066 |

SMILES: C=C[C@@H](S/C=C/CF)c1ccc(C#N)cc1

| atom | x (Å) | y (Å) | z (Å) |
| --- | --- | --- | --- |
| C1 | 2.299 | 0.502 | -0.922 |
| H2 | 0.858 | 1.433 | -2.160 |
| Br3 | -1.242 | -1.685 | 2.575 |
| C4 | 1.060 | 0.824 | -1.292 |
| H5 | 0.543 | -1.264 | 0.227 |
| H6 | 3.120 | 0.867 | -1.518 |
| H7 | -3.423 | -0.474 | 0.987 |
| O8 | -0.102 | 0.471 | -0.687 |
| C9 | 0.033 | -0.327 | 0.468 |
| H10 | 2.528 | -0.105 | -0.061 |
| C11 | -2.487 | -0.212 | 0.519 |
| C12 | -1.327 | -0.617 | 1.014 |
| H13 | 0.630 | 0.193 | 1.223 |
| H14 | -2.491 | 0.395 | -0.374 |

SMILES: C=COCC(=C)Br

| atom | x (Å) | y (Å) | z (Å) |
| --- | --- | --- | --- |
| C1 | -1.340 | 1.616 | -1.352 |
| H2 | -3.273 | 4.306 | -1.099 |
| O3 | -1.032 | 3.817 | -2.156 |
| N4 | -2.913 | 3.381 | -0.947 |
| H5 | -1.320 | 1.764 | 0.833 |
| H6 | -3.521 | 2.651 | -0.621 |
| C7 | -1.745 | 3.047 | -1.545 |
| C8 | 2.674 | -3.105 | 1.065 |
| C9 | -0.173 | -1.171 | -0.490 |
| C10 | -1.132 | 1.085 | 0.008 |
| H11 | 0.787 | 1.053 | 1.881 |
| O12 | -2.299 | 0.748 | -0.745 |
| H13 | -0.918 | -1.294 | -1.262 |
| F14 | 3.841 | -2.630 | 1.512 |
| C15 | 1.716 | -0.845 | 1.530 |
| C16 | 1.701 | -2.004 | 0.762 |
| C17 | -0.163 | -0.004 | 0.271 |
| F18 | 2.204 | -3.930 | 2.012 |
| H19 | 2.452 | -0.723 | 2.311 |
| H20 | 0.750 | -3.076 | -0.835 |
| C21 | 0.757 | -2.171 | -0.245 |
| F22 | 2.932 | -3.855 | -0.010 |
| H23 | -0.764 | 1.193 | -2.164 |
| C24 | 0.781 | 0.151 | 1.285 |

SMILES: NC(=O)[C@@H]1O[C@H]1c1ccc(C(F)(F)F)cc1

| atom | x (Å) | y (Å) | z (Å) |
| --- | --- | --- | --- |
| H1 | -2.343 | -0.464 | 2.264 |
| H2 | -4.224 | 0.309 | 0.855 |
| C3 | -1.892 | -0.195 | -1.555 |
| C4 | -2.224 | -0.388 | 1.192 |
| H5 | -3.917 | 0.478 | -1.603 |
| H6 | -0.191 | -1.056 | 1.266 |
| C7 | -0.837 | -0.632 | -0.754 |
| C8 | 2.079 | -0.334 | 0.188 |
| H9 | -1.739 | -0.131 | -2.622 |
| H10 | 3.349 | 0.782 | 1.700 |
| H11 | 1.289 | 1.333 | -0.995 |
| H12 | 2.135 | -1.773 | -1.363 |
| O13 | 2.786 | -0.706 | 1.133 |
| C14 | -0.996 | -0.729 | 0.625 |
| O15 | 0.318 | -0.935 | -1.422 |
| C16 | 1.400 | -1.403 | -0.649 |
| H17 | 1.113 | -2.228 | 0.004 |
| C18 | 2.556 | 2.006 | 0.556 |
| C19 | 1.917 | 1.052 | -0.167 |
| O20 | 3.340 | 1.765 | 1.591 |
| H21 | 2.461 | 3.059 | 0.328 |
| C22 | -3.104 | 0.141 | -0.975 |
| C23 | -3.278 | 0.047 | 0.405 |

SMILES: O=C(/C=C\O)COc1ccccc1

| atom | x (Å) | y (Å) | z (Å) |
| --- | --- | --- | --- |
| C1 | -0.400 | -0.263 | -0.025 |
| H2 | 1.235 | 1.148 | -0.236 |
| S3 | 1.843 | 0.171 | 1.794 |
| C4 | 0.639 | 0.714 | 0.571 |
| C5 | -0.516 | 1.662 | 0.943 |
| C6 | -1.357 | 0.943 | -0.137 |
| H7 | -0.743 | -0.946 | 0.755 |
| H8 | -0.886 | 1.441 | 1.943 |
| H9 | 1.230 | -2.591 | -1.736 |
| H10 | 0.375 | -0.344 | -2.005 |
| H11 | -0.929 | -1.484 | -1.693 |
| H12 | -2.409 | 0.769 | 0.073 |
| N13 | 0.887 | -2.125 | -0.908 |
| H14 | 1.690 | -1.757 | -0.414 |
| H15 | -0.340 | 2.730 | 0.849 |
| C16 | -0.030 | -1.043 | -1.260 |
| H17 | 0.970 | -0.456 | 2.590 |
| H18 | -1.256 | 1.432 | -1.106 |

SMILES: NC[C@@H]1CC[C@H]1S